Reaction enthalpies from bond strengths, computed (gas phase, 298.15 K, bond dissociation enthalpies in kcal/mol, machine-learned potential, ±0.6 kcal/mol):

N#Cc1ccc(C(Br)Cc2ccc(Cl)cc2)cc1 + F (hydrogen fluoride) → N#Cc1ccc(C(Br)Cc2ccc(F)cc2)cc1 + Cl (hydrogen chloride)
Broken: C-Cl in N#Cc1ccc(C(Br)Cc2ccc(Cl)cc2)cc1 97.0, F-H in F (hydrogen fluoride) 136.3
Formed: C-F in N#Cc1ccc(C(Br)Cc2ccc(F)cc2)cc1 126.5, Cl-H in Cl (hydrogen chloride) 103.0
ΔH = 233.3 - 229.5 = 3.8 kcal/mol

NC(=O)C(Br)C[SiH3] + O (water) → NC(=O)C(O)C[SiH3] + Br (hydrogen bromide)
Broken: C-Br in NC(=O)C(Br)C[SiH3] 61.9, O-H in O (water) 118.6
Formed: C-O in NC(=O)C(O)C[SiH3] 88.4, Br-H in Br (hydrogen bromide) 87.2
ΔH = 180.5 - 175.6 = 4.9 kcal/mol

NC(=O)C(Br)Cc1ccc(C(F)(F)F)cc1 + Br (hydrogen bromide) → NC(=O)C(Br)CBr + FC(F)(F)c1ccccc1 (trifluoromethylbenzene)
Broken: C-C in NC(=O)C(Br)Cc1ccc(C(F)(F)F)cc1 103.0, Br-H in Br (hydrogen bromide) 87.2
Formed: C-Br in NC(=O)C(Br)CBr 67.9, C-H in FC(F)(F)c1ccccc1 (trifluoromethylbenzene) 113.1
ΔH = 190.2 - 181.0 = 9.2 kcal/mol